**Enthalpies of homolysis (computed, isolated molecules, 298.15 K, some bonds left out, ±2 kJ/mol)**

CSCNC(=O)NCC=O

| bond | radicals formed | enthalpy of homolysis (kJ/mol) |
| --- | --- | --- |
| N-H | CSCNC(=O)[N]CC=O + [H] | 429.8 |
| N-H | CSC[N]C(=O)NCC=O + [H] | 423.1 |
| C-H | [CH2]SCNC(=O)NCC=O + [H] | 398.1 |
| C-N | CSCN[C]=O + [NH]CC=O | 394.8 |
| C-N | CSC[NH] + O=[C]NCC=O | 394.7 |
| C-H | CS[CH]NC(=O)NCC=O + [H] | 380.0 |
| C-H | CSCNC(=O)NC[C]=O + [H] | 373.7 |
| C-N | [CH2]SC + [NH]C(=O)NCC=O | 351.1 |
| C-N | CSCNC([NH])=O + [CH2]C=O | 350.5 |
| C-H | CSCNC(=O)N[CH]C=O + [H] | 324.4 |
| C-C | [CH2]NC(=O)NCSC + [CH]=O | 322.7 |
| C-S | [CH3] + O=CCNC(=O)NC[S] | 308.3 |
| C-S | C[S] + [CH2]NC(=O)NCC=O | 280.2 |

O=NOCC(=O)CS

| bond | radicals formed | enthalpy of homolysis (kJ/mol) |
| --- | --- | --- |
| S-H | O=NOCC(=O)C[S] + [H] | 367.1 |
| C-H | O=NOCC(=O)[CH]S + [H] | 335.2 |
| C-C | [CH2]ON=O + O=[C]CS | 330.8 |
| C-C | O=[C]CON=O + [CH2]S | 323.3 |
| C-S | [CH2]C(=O)CON=O + [SH] | 280.8 |
| C-O | [O]N=O + [CH2]C(=O)CS | 212.9 |
| N-O | [N]=O + [O]CC(=O)CS | 164.2 |

FC(F)(F)c1ccnc(Cc2ccccc2)c1

| bond | radicals formed | enthalpy of homolysis (kJ/mol) |
| --- | --- | --- |
| C-F | [F] + F[C](F)c1ccnc(Cc2ccccc2)c1 | 495.5 |
| C-H | FC(F)(F)c1[c]cnc(Cc2ccccc2)c1 + [H] | 481.3 |
| C-H | FC(F)(F)c1[c]c(Cc2ccccc2)ncc1 + [H] | 478.7 |
| C-H | FC(F)(F)c1ccnc(Cc2cc[c]cc2)c1 + [H] | 472.6 |
| C-H | FC(F)(F)c1ccnc(Cc2c[c]ccc2)c1 + [H] | 471.3 |
| C-H | FC(F)(F)c1ccnc(Cc2[c]cccc2)c1 + [H] | 470.9 |
| C-C | F[C](F)F + [c]1ccnc(Cc2ccccc2)c1 | 454.0 |
| C-H | FC(F)(F)c1c[c]nc(Cc2ccccc2)c1 + [H] | 451.0 |
| C-C | [CH2]c1cc(C(F)(F)F)ccn1 + [c]1ccccc1 | 384.7 |
| C-C | FC(F)(F)c1c[c]ncc1 + [CH2]c1ccccc1 | 369.3 |
| C-H | FC(F)(F)c1ccnc([CH]c2ccccc2)c1 + [H] | 342.2 |